# Enthalpies of isomers, calculated (gas phase, 298.15 K)

## C9H10O4 (±0.02 eV)

| isomer | ΔH relative to the lowest isomer listed (eV) |
| --- | --- |
| C#CCCC(=O)O[C@@H](C=C)C(=O)O | 0.000 |
| COc1ccc([C@@H]2COOO2)cc1 | 4.023 |

## C9H11ClFN3O2 (±0.03 eV)

| isomer | ΔH relative to the lowest isomer listed (eV) |
| --- | --- |
| ONCc1cnc2c(n1)[C@@H](Cl)C[C@H](O)[C@@H]2F | 0.000 |
| NC[C@@H](CO/C=N/O)c1ncc(Cl)cc1F | 0.621 |

## C13H10N2O2 (±0.03 eV)

| isomer | ΔH relative to the lowest isomer listed (eV) |
| --- | --- |
| O=C(CC(=O)c1ccncc1)c1ccncc1 | 0.000 |
| Nc1ccc(-c2cc(-c3ccco3)no2)cc1 | 1.138 |
| N#Cc1ccc(C[C@@H](N=O)c2ccco2)cc1 | 2.539 |

## C15H15BrN4O2S (±0.014 eV)

| isomer | ΔH relative to the lowest isomer listed (eV) |
| --- | --- |
| CC(C)c1ncn(C(=O)[C@@H](O)[C@H](Br)c2ccc3scnc3c2)n1 | 0.000 |
| CC(C)c1ncn(C(=O)[C@@H](O)[C@@H](Br)c2ccc3scnc3c2)n1 | 0.007 |

## C11H10ClF (±0.01 eV)

| isomer | ΔH relative to the lowest isomer listed (eV) |
| --- | --- |
| F/C(=C\c1ccc(Cl)cc1)C1CC1 | 0.000 |
| F/C(=C/c1ccc(Cl)cc1)C1CC1 | 0.019 |

## C14H24ClN6P (±0.014 eV)

| isomer | ΔH relative to the lowest isomer listed (eV) |
| --- | --- |
| CN[C@@]1(/C=C/c2cncnn2)C[C@](C)(Cl)[C@@](NN)(P(C)C)C1 | 0.000 |
| CN[C@@]1(/C=C\c2cncnn2)C[C@](C)(Cl)[C@@](NN)(P(C)C)C1 | 0.077 |
| CN[C@@]1(/C=C/c2cncnn2)C[C@](C)(Cl)[C@](NN)(P(C)C)C1 | 0.090 |
| CN[C@@]1(/C=C\c2cncnn2)C[C@](C)(Cl)[C@](NN)(P(C)C)C1 | 0.153 |

## C3H6BNO5S (±0.009 eV)

| isomer | ΔH relative to the lowest isomer listed (eV) |
| --- | --- |
| O=[N+]([O-])[C@@H]1CO[C@H](B(O)O)S1 | 0.000 |
| O=[N+]([O-])[C@@H]1CO[C@@H](B(O)O)S1 | 0.054 |

## C10H15NO (±0.01 eV)

| isomer | ΔH relative to the lowest isomer listed (eV) |
| --- | --- |
| CC(C)[C@H]1C=C[C@@H](C(N)=O)C=C1 | 0.000 |
| CC(C)[C@H]1C=C[C@H](C(N)=O)C=C1 | 0.019 |